Calculated reaction energies (isolated molecules, 298.15 K, ±0.6 kcal/mol):

{"reaction": "NCC1CCN(Cc2cccc(Cl)c2)C1 + Cl ⇌ NCC1CCN(Cc2ccccc2)C1 + ClCl", "type": "reverse of the chlorination of the aromatic ring", "delta_h_kcal_per_mol": 29.6, "delta_g_kcal_per_mol": 29.0}
{"reaction": "NCC1CCN(Cc2ccccc2[N+](=O)[O-])C1 + O ⇌ NCC1CCN(Cc2ccccc2)C1 + O[N+](=O)[O-]", "type": "reverse of the nitration of the aromatic ring with nitric acid", "delta_h_kcal_per_mol": 29.1, "delta_g_kcal_per_mol": 27.0}
{"reaction": "NCC1CCN(Cc2ccc([N+](=O)[O-])cc2)C1 + O ⇌ NCC1CCN(Cc2ccccc2)C1 + O[N+](=O)[O-]", "type": "reverse of the nitration of the aromatic ring with nitric acid", "delta_h_kcal_per_mol": 30.9, "delta_g_kcal_per_mol": 29.3}
{"reaction": "CN1CCC(CN)C1 + Cc1ccccc1 ⇌ NCC1CCN(Cc2ccccc2)C1 + C", "type": "reverse of the exchange of groups with methane", "delta_h_kcal_per_mol": -4.9, "delta_g_kcal_per_mol": -2.0}
{"reaction": "NCC1CC(Cl)N(O)C1 + Cl ⇌ NCC1CCN(O)C1 + ClCl", "type": "reverse of the chlorination of a saturated carbon", "delta_h_kcal_per_mol": 33.2, "delta_g_kcal_per_mol": 32.3}
{"reaction": "NCC1(Cl)CCN(O)C1 + Cl ⇌ NCC1CCN(O)C1 + ClCl", "type": "reverse of the chlorination of a saturated carbon", "delta_h_kcal_per_mol": 33.7, "delta_g_kcal_per_mol": 32.6}
{"reaction": "CC1CCN(O)C1 + CN ⇌ NCC1CCN(O)C1 + C", "type": "reverse of the exchange of groups with methane", "delta_h_kcal_per_mol": -5.0, "delta_g_kcal_per_mol": -2.9}
{"reaction": "NCC1CN(S)CC1Cl + Cl ⇌ NCC1CCN(S)C1 + ClCl", "type": "reverse of the chlorination of a saturated carbon", "delta_h_kcal_per_mol": 30.7, "delta_g_kcal_per_mol": 30.1}
{"reaction": "NC(Cl)C1CCN(S)C1 + Cl ⇌ NCC1CCN(S)C1 + ClCl", "type": "reverse of the chlorination of a saturated carbon", "delta_h_kcal_per_mol": 36.2, "delta_g_kcal_per_mol": 35.1}
{"reaction": "CC1CCN(S)C1 + CN ⇌ NCC1CCN(S)C1 + C", "type": "reverse of the exchange of groups with methane", "delta_h_kcal_per_mol": -4.6, "delta_g_kcal_per_mol": -2.6}